# Calculated molecules in contact (isolated molecules, best geometry found, against the relaxed molecules far apart, machine-learned potential, ±0.1 kcal/mol)

pair: interaction energy (kcal/mol)
SC1=C[C@@H](Br)C1 with Clc1ccccc1: -5.5
P/C=C/Cl with OC=O: -6.1
NC(=O)[C@@H]1C=N1 with CCO: -10.4